Computed positions (Å) and forces (eV/Å, ±0.009), one bond to hydrogen stretched or pressed. Atoms in the order of the SMILES, hydrogens last

molecule	bond	relaxed length (Å)	length (Å)	force on H, away from its neighbour (eV/Å)	energy above the relaxed shape (eV)
N[C@H](C=O)/C=C/CCO	C7–H16	1.092	0.961	6.335	0.366

N[C@H](C=O)/C=C/CCO:

atom x y z Fx Fy Fz
N1 1.784 -1.471 1.417 -0.017 0.008 0.003
C2 1.485 -0.098 1.074 -0.012 0.023 0.035
C3 1.714 0.789 2.283 0.026 -0.024 -0.002
O4 2.275 0.418 3.283 -0.010 0.009 -0.001
C5 0.068 0.055 0.598 0.032 -0.009 -0.021
C6 -0.279 0.693 -0.521 -0.006 -0.099 0.050
C7 -1.684 0.828 -1.018 0.976 -5.658 1.822
C8 -1.938 -0.115 -2.190 0.038 -0.098 0.064
O9 -1.854 -1.473 -1.803 0.031 -0.032 -0.019
H10 2.483 -1.500 2.148 0.005 0.001 0.003
H11 2.116 -1.989 0.618 0.009 -0.015 -0.014
H12 2.145 0.331 0.303 0.010 0.002 -0.009
H13 1.346 1.823 2.178 -0.005 0.008 0.001
H14 -0.689 -0.385 1.239 -0.004 -0.002 -0.001
H15 0.504 1.099 -1.156 0.006 0.008 -0.003
H16 -1.847 1.730 -1.306 -1.064 5.946 -1.908
H17 -2.390 0.594 -0.221 0.038 -0.087 0.010
H18 -1.236 0.102 -3.002 -0.001 0.006 0.006
H19 -2.946 0.027 -2.573 -0.019 0.010 -0.003
H20 -1.037 -1.583 -1.308 -0.032 0.002 -0.013